## Computed bond dissociation enthalpy by substituent (gas phase, 298.15 K, machine-learned potential, ±3 kJ/mol)

substituent	molecule	product	bond dissociation enthalpy (kJ/mol)
cyano	CC(C)C(C#N)NC(=O)c1ccccc1	CC(C)C(C#N)NC(=O)c1cc[c]cc1 + [H]	473
hydroxy	CC(C)C(O)NC(=O)c1ccccc1	CC(C)C(O)NC(=O)c1cc[c]cc1 + [H]	472
ethyl	CCC(NC(=O)c1ccccc1)C(C)C	CCC(NC(=O)c1cc[c]cc1)C(C)C + [H]	470
acetyl	CC(=O)C(NC(=O)c1ccccc1)C(C)C	CC(=O)C(NC(=O)c1cc[c]cc1)C(C)C + [H]	472
nitro	CC(C)C(NC(=O)c1ccccc1)[N+](=O)[O-]	CC(C)C(NC(=O)c1cc[c]cc1)[N+](=O)[O-] + [H]	474